Enthalpies of isomers (computed, isolated molecules, 298.15 K):

C7H10O4S (±0.9 kJ/mol):

isomer: enthalpy above the lowest of these (kJ/mol)
- CS(=O)(=O)/C=C(/C(=O)O)C1CC1: 0
- CS(=O)(=O)/C=C(\C(=O)O)C1CC1: 4

C11H20OSi (±1 kJ/mol):

- C=C/C=C(/C(=O)C(C)C)[Si](C)(C)C: 1
- C=C/C=C(\C(=O)C(C)C)[Si](C)(C)C: 0

C9H17F (±1.9 kJ/mol):

- CC(C)[C@H]1CCC[C@@H](F)C1: 0
- C[C@H]1CCC[C@H](F)[C@@H](C)C1: 19
- CC(C)[C@H](F)CC1CCC1: 99
- CC(C)(C)[C@H]1CC[C@@]1(C)F: 72

C7H13NO3 (±0.9 kJ/mol):

- CC/C=N/OC(=O)CCCO: 0
- CC/C=N\OC(=O)CCCO: 4